# Computed effects of one substituent (isolated molecules, 298.15 K, ±0.5 kcal/mol)

## Bond dissociation enthalpy

substituent: molecule, product, bond dissociation enthalpy (kcal/mol)
formyl: CCNC(=O)NCC=O, CC[N]C(=O)NCC=O + [H], 102.3
isopropyl: CCNC(=O)NCC(C)C, CC[N]C(=O)NCC(C)C + [H], 100.3
amino: CCNC(=O)NCN, CC[N]C(=O)NCN + [H], 101.4
cyano: CCNC(=O)NCC#N, CC[N]C(=O)NCC#N + [H], 103.1
phenyl: CCNC(=O)NCc1ccccc1, CC[N]C(=O)NCc1ccccc1 + [H], 102.1
hydroxymethyl: CCNC(=O)NCCO, CC[N]C(=O)NCCO + [H], 101.6
carbamoyl: CCNC(=O)NCC(N)=O, CC[N]C(=O)NCC(N)=O + [H], 101.6
H: CCNC(=O)NC, CC[N]C(=O)NC + [H], 101.1
acetyl: CCNC(=O)NCC(C)=O, CC[N]C(=O)NCC(C)=O + [H], 101.8
chloro: CCNC(=O)NCCl, CC[N]C(=O)NCCl + [H], 103.2
ethynyl: C#CCNC(=O)NCC, C#CCNC(=O)[N]CC + [H], 102.0
methylsulfonyl: CCNC(=O)NCS(C)(=O)=O, CC[N]C(=O)NCS(C)(=O)=O + [H], 104.0
fluoro: CCNC(=O)NCF, CC[N]C(=O)NCF + [H], 103.7
mercapto: CCNC(=O)NCS, CC[N]C(=O)NCS + [H], 103.1
trifluoromethyl: CCNC(=O)NCC(F)(F)F, CC[N]C(=O)NCC(F)(F)F + [H], 103.0
cyclopropyl: CCNC(=O)NCC1CC1, CC[N]C(=O)NCC1CC1 + [H], 101.2
methylthio: CCNC(=O)NCSC, CC[N]C(=O)NCSC + [H], 102.5
nitro: CCNC(=O)NC[N+](=O)[O-], CC[N]C(=O)NC[N+](=O)[O-] + [H], 104.2
methyl: CCNC(=O)NCC, CC[N]C(=O)NCC + [H], 101.2
bromo: CCNC(=O)NCBr, CC[N]C(=O)NCBr + [H], 103.1

## Deprotonation enthalpy

substituent: molecule | product | deprotonation enthalpy (kcal/mol)
4-methylphenyl: (4-methylphenyl)acetylene, C#Cc1ccc(C)cc1 | [C-]#Cc1ccc(C)cc1 | 372.4
silyl: silylacetylene, C#C[SiH3] | [C-]#C[SiH3] | 367.3
fluoro: fluoroacetylene, C#CF | [C-]#CF | 373.3
amino: aminoacetylene, C#CN | [C-]#CN | 385.8
dimethylphosphino: dimethylphosphinoacetylene, C#CP(C)C | [C-]#CP(C)C | 370.5
phenoxy: phenoxyacetylene, C#COc1ccccc1 | [C-]#COc1ccccc1 | 371.7
acetoxy: acetoxyacetylene, C#COC(C)=O | [C-]#COC(C)=O | 368.9
4-cyanophenyl: (4-cyanophenyl)acetylene, C#Cc1ccc(C#N)cc1 | [C-]#Cc1ccc(C#N)cc1 | 359.9
phenyl: ethynylbenzene, C#Cc1ccccc1 | [C-]#Cc1ccccc1 | 371.2
acetyl: acetylacetylene, C#CC(C)=O | [C-]#CC(C)=O | 361.6
2-furyl: 2-ethynylfuran, C#Cc1ccco1 | [C-]#Cc1ccco1 | 368.3
allyl: allylacetylene, C#CCC=C | [C-]#CCC=C | 379.0
4-pyridyl: (4-pyridyl)acetylene, C#Cc1ccncc1 | [C-]#Cc1ccncc1 | 363.9
methylsulfinyl: methylsulfinylacetylene, C#CS(C)=O | [C-]#CS(C)=O | 356.7
chloromethyl: chloromethylacetylene, C#CCCl | [C-]#CCCl | 369.6
acetamido: acetamidoacetylene, C#CNC(C)=O | [C-]#CNC(C)=O | 368.3
aminomethyl: aminomethylacetylene, C#CCN | [C-]#CCN | 377.6
cyanomethyl: cyanomethylacetylene, C#CCC#N | [C-]#CCC#N | 367.8
2-hydroxyethyl: (2-hydroxyethyl)acetylene, C#CCCO | [C-]#CCCO | 372.7
fluoromethyl: fluoromethylacetylene, C#CCF | [C-]#CCF | 371.6

substituent: molecule, product, deprotonation enthalpy (kcal/mol)
methylsulfonyl: CC(CCS(C)(=O)=O)C1CC1, CC(C[CH-]S(C)(=O)=O)C1CC1, 368.8
carboxy: CC(CCC(=O)O)C1CC1, CC(C[CH-]C(=O)O)C1CC1, 367.3
formyl: CC(CCC=O)C1CC1, CC(C[CH-]C=O)C1CC1, 362.0
nitro: CC(CC[N+](=O)[O-])C1CC1, CC(C[CH-][N+](=O)[O-])C1CC1, 354.5
cyano: CC(CCC#N)C1CC1, CC(C[CH-]C#N)C1CC1, 373.8
methoxycarbonyl: COC(=O)CCC(C)C1CC1, COC(=O)[CH-]CC(C)C1CC1, 370.3
carbamoyl: CC(CCC(N)=O)C1CC1, CC(C[CH-]C(N)=O)C1CC1, 373.2
acetyl: CC(=O)CCC(C)C1CC1, CC(=O)[CH-]CC(C)C1CC1, 364.5